# Calculated dissociation curves (isolated molecules, molecules kept rigid in the shapes that they have in contact, zero with the same shapes far apart, from a machine-learned potential, ±0.1 kcal/mol)

## urea (NC(N)=O) and chlorine (ClCl), O···Cl

distance (Å): energy (kcal/mol)
- 2.20: -1.9
- 2.40: -4.9
- 2.60: -5.5
- 2.80: -5.2
- 3.00: -4.4
- 3.30: -3.3
- 3.60: -2.3
- 4.10: -1.3
- 4.60: -0.7
- 5.60: -0.2
- 6.60: -0.1
- 8.60: 0.0

## hydrogen cyanide (C#N) and nitromethane (C[N+](=O)[O-]), C···N

- 2.65: -2.2
- 2.85: -4.4
- 3.05: -4.8
- 3.25: -4.6
- 3.45: -4.1
- 3.75: -3.2
- 4.05: -2.5
- 4.55: -1.7
- 5.05: -1.2
- 6.05: -0.7
- 7.05: -0.4
- 9.05: -0.2

## CO/C=C/CN and ethylene oxide (C1CO1), C···O

- 2.99: -2.6
- 3.19: -4.6
- 3.39: -5.1
- 3.59: -4.8
- 3.79: -4.3
- 4.09: -3.4
- 4.39: -2.5
- 4.89: -1.6
- 5.39: -1.0
- 6.39: -0.4
- 7.39: -0.2
- 9.39: -0.1

## C=C(C)C(C)=S and hydrogen chloride (Cl), S···H

- 1.93: -2.7
- 2.13: -5.1
- 2.33: -5.6
- 2.53: -5.3
- 2.73: -4.7
- 3.03: -3.6
- 3.33: -2.7
- 3.83: -1.6
- 4.33: -1.0
- 5.33: -0.4
- 6.33: -0.2
- 8.33: -0.1